## Heats of reaction (computed, gas phase, 298.15 K, machine-learned potential, ±0.8 kcal/mol)

reaction: type; ΔH (kcal/mol); Gibbs energy of reaction (kcal/mol)
- NC(=O)c1ccc2c(C=O)c[nH]c2c1 = N#Cc1ccc2c(C=O)c[nH]c2c1 + water, O: reverse of the addition of water to the C≡N bond; 18.1; 6.7
- N#Cc1ccc2c(C(O)C#N)c[nH]c2c1 = N#Cc1ccc2c(C=O)c[nH]c2c1 + hydrogen cyanide, C#N: reverse of the addition of hydrogen cyanide to the carbonyl group; 6.6; -4.1
- formaldehyde, C=O + Cc1c[nH]c2cc(C#N)ccc12 = N#Cc1ccc2c(C=O)c[nH]c2c1 + methane, C: reverse of the exchange of groups with methane; -13.5; -11.7
- COC(O)c1c[nH]c2cc(C#N)ccc12 = N#Cc1ccc2c(C=O)c[nH]c2c1 + methanol, CO: reverse of the addition of methanol to the carbonyl group; 7.8; -4.8
- N#Cc1ccc2c(CN)c(Cl)[nH]c2c1 + hydrogen chloride, Cl = N#Cc1ccc2c(CN)c[nH]c2c1 + chlorine, ClCl: reverse of the chlorination of the aromatic ring; 27.8; 27.5
- hydrogen cyanide, C#N + Cc1ccc2c(CN)c[nH]c2c1 = N#Cc1ccc2c(CN)c[nH]c2c1 + methane, C: reverse of the exchange of groups with methane; -10.8; -9.6
- NCc1c[nH]c2cc(C(N)=O)ccc12 = N#Cc1ccc2c(CN)c[nH]c2c1 + water, O: reverse of the addition of water to the C≡N bond; 17.0; 5.7
- N#Cc1ccc2c(CN)c([N+](=O)[O-])[nH]c2c1 + water, O = N#Cc1ccc2c(CN)c[nH]c2c1 + nitric acid, O[N+](=O)[O-]: reverse of the nitration of the aromatic ring with nitric acid; 28.5; 26.7
- N#Cc1ccc2c(CO)c([N+](=O)[O-])[nH]c2c1 + water, O = N#Cc1ccc2c(CO)c[nH]c2c1 + nitric acid, O[N+](=O)[O-]: reverse of the nitration of the aromatic ring with nitric acid; 28.4; 26.3
- N#Cc1cc2[nH]cc(CO)c2cc1Cl + hydrogen chloride, Cl = N#Cc1ccc2c(CO)c[nH]c2c1 + chlorine, ClCl: reverse of the chlorination of the aromatic ring; 26.9; 26.3
- N#Cc1ccc2c(CO)c(Cl)[nH]c2c1 + hydrogen chloride, Cl = N#Cc1ccc2c(CO)c[nH]c2c1 + chlorine, ClCl: reverse of the chlorination of the aromatic ring; 27.4; 27.1
- N#Cc1ccc2c(C(O)Cl)c[nH]c2c1 + hydrogen chloride, Cl = N#Cc1ccc2c(CO)c[nH]c2c1 + chlorine, ClCl: reverse of the chlorination of a saturated carbon; 32.4; 31.5
- N#Cc1ccc2c(C(Cl)c3ccccc3)c[nH]c2c1 + hydrogen chloride, Cl = N#Cc1ccc2c(Cc3ccccc3)c[nH]c2c1 + chlorine, ClCl: reverse of the chlorination of a saturated carbon; 27.8; 26.9
- Cc1c[nH]c2cc(C#N)ccc12 + toluene, Cc1ccccc1 = N#Cc1ccc2c(Cc3ccccc3)c[nH]c2c1 + methane, C: reverse of the exchange of groups with methane; -3.1; 0.5
- N#Cc1cc(Cl)c2c(Cc3ccccc3)c[nH]c2c1 + hydrogen chloride, Cl = N#Cc1ccc2c(Cc3ccccc3)c[nH]c2c1 + chlorine, ClCl: reverse of the chlorination of the aromatic ring; 28.4; 27.7
- N#Cc1cc([N+](=O)[O-])c2c(Cc3ccccc3)c[nH]c2c1 + water, O = N#Cc1ccc2c(Cc3ccccc3)c[nH]c2c1 + nitric acid, O[N+](=O)[O-]: reverse of the nitration of the aromatic ring with nitric acid; 26.4; 24.2